Geometry (calculated, isolated molecules, Å, at the energy minimum)

**FC(F)(F)c1nc(Cl)c[nH]1, C4H2ClF3N2**

Rotational constants (GHz): 2.893, 0.603, 0.546

12
FC(F)(F)c1nc(Cl)c[nH]1 C4H2ClF3N2
F -0.0279 -2.2391 1.2528
C 0.9232 -1.3257 0.9904
F 1.4167 -0.9111 2.1518
F 1.9004 -1.9380 0.3311
C 0.3267 -0.2062 0.2012
N 0.9761 0.8529 -0.2152
C 0.0352 1.5823 -0.8757
Cl 0.4108 3.0757 -1.6065
C -1.1874 0.9648 -0.8604
N -0.9786 -0.1933 -0.1575
H -2.1398 1.2414 -1.2692
H -1.6555 -0.9036 0.0572

**CO[C@H]1C[C@H](Cc2ccccc2)OC1=O, C12H14O3**

Rotational constants (GHz): 1.322, 0.343, 0.322

29
CO[C@H]1C[C@H](Cc2ccccc2)OC1=O C12H14O3
C 2.1658 3.7327 1.0887
O 1.1369 2.8114 1.4171
C 1.2914 1.5574 0.7854
C 0.1877 0.6447 1.2649
C -0.9724 1.0194 0.3464
C -1.9832 -0.0792 0.0519
C -1.3720 -1.3686 -0.4247
C -0.8650 -1.4826 -1.7209
C -0.2663 -2.6634 -2.1446
C -0.1701 -3.7502 -1.2813
C -0.6785 -3.6503 0.0082
C -1.2734 -2.4657 0.4307
O -0.3426 1.4155 -0.8948
C 0.9635 1.7016 -0.7029
O 1.6897 2.0517 -1.5886
H 1.9815 4.6221 1.6829
H 2.1550 3.9871 0.0288
H 3.1449 3.3189 1.3431
H 2.3037 1.1720 0.9226
H 0.4692 -0.3955 1.1006
H -0.0393 0.8007 2.3164
H -1.4939 1.8975 0.7291
H -2.6843 0.3052 -0.6901
H -2.5492 -0.2555 0.9687
H -0.9338 -0.6398 -2.3944
H 0.1231 -2.7350 -3.1503
H 0.2939 -4.6679 -1.6132
H -0.6138 -4.4917 0.6837
H -1.6688 -2.3926 1.4364

**CO[C@H]1C[C@@H](Cc2ccccc2)OC1=O, C12H14O3**

Rotational constants (GHz): 1.391, 0.332, 0.289

29
CO[C@H]1C[C@@H](Cc2ccccc2)OC1=O C12H14O3
C -0.0057 3.6928 1.1405
O 0.0310 2.2876 0.9344
C 1.3133 1.7318 1.1484
C 1.2268 0.2263 1.0461
C 1.4491 -0.0368 -0.4451
C 0.1801 -0.0596 -1.2895
C -0.6875 -1.2397 -0.9495
C -0.3603 -2.5157 -1.4104
C -1.1368 -3.6165 -1.0679
C -2.2562 -3.4548 -0.2577
C -2.5930 -2.1878 0.2047
C -1.8117 -1.0890 -0.1385
O 2.2838 1.0572 -0.8896
C 2.2331 2.0918 -0.0227
O 2.8120 3.1240 -0.2071
H -1.0392 3.9954 1.0042
H 0.3153 3.9368 2.1565
H 0.6322 4.2194 0.4312
H 1.7376 2.0968 2.0862
H 0.2755 -0.1554 1.4066
H 2.0316 -0.2254 1.6242
H 2.0234 -0.9456 -0.6152
H -0.3628 0.8708 -1.1247
H 0.4786 -0.0962 -2.3378
H 0.5034 -2.6455 -2.0511
H -0.8721 -4.5977 -1.4362
H -2.8623 -4.3090 0.0079
H -3.4641 -2.0536 0.8304
H -2.0751 -0.1024 0.2216

**COC[C@H]1CO1, C4H8O2**

Rotational constants (GHz): 8.326, 2.383, 2.030

14
COC[C@H]1CO1 C4H8O2
C 0.4235 0.2171 -2.0047
O 1.0274 0.9509 -0.9554
C 0.2653 0.9254 0.2280
C 0.2345 -0.4279 0.8739
C -0.8430 -0.8016 1.7865
O -0.8081 -1.3182 0.4556
H -0.5665 0.6193 -2.2384
H 1.0693 0.3202 -2.8713
H 0.3173 -0.8387 -1.7522
H -0.7653 1.2494 0.0375
H 0.7387 1.6364 0.9053
H 1.2000 -0.9082 0.9909
H -1.6419 -0.0962 1.9796
H -0.6511 -1.5279 2.5648